**Isomers (calculated, isolated molecules, 298.15 K)**

C13H15FO (±1 kJ/mol)

{"isomer": "C=CO[C@H](/C=C/CF)c1ccc(C)cc1", "enthalpy_above_the_lowest_of_these_kj_per_mol": 0.0}
{"isomer": "C=CO[C@H](/C=C\\CF)c1ccc(C)cc1", "enthalpy_above_the_lowest_of_these_kj_per_mol": 10.8}

C4H8BNO4 (±1.9 kJ/mol)

{"isomer": "C=C(C)N(B(O)O)C(=O)O", "enthalpy_above_the_lowest_of_these_kj_per_mol": 0.0}
{"isomer": "NCC(=O)CC(=O)B(O)O", "enthalpy_above_the_lowest_of_these_kj_per_mol": 173.9}
{"isomer": "O/N=C(\\CB(O)O)[C@H]1CO1", "enthalpy_above_the_lowest_of_these_kj_per_mol": 380.7}

C13H18N2O3 (±3 kJ/mol)

{"isomer": "COc1ccc(CN(C)C(=O)CNC(C)=O)cc1", "enthalpy_above_the_lowest_of_these_kj_per_mol": 0.0}
{"isomer": "COC(=O)c1ccc(CC[C@H]2CCNCO2)nc1", "enthalpy_above_the_lowest_of_these_kj_per_mol": 49.3}
{"isomer": "CC(C)(C)c1coc(C(=O)NC2(/C=N/O)CC2)c1", "enthalpy_above_the_lowest_of_these_kj_per_mol": 260.2}
{"isomer": "CC(C)(C)COC(=N)Cc1ccc([N+](=O)[O-])cc1", "enthalpy_above_the_lowest_of_these_kj_per_mol": 272.0}

C12H16O2 (±1 kJ/mol)

{"isomer": "CO[C@H]1CO[C@H](Cc2ccccc2)C1", "enthalpy_above_the_lowest_of_these_kj_per_mol": 0.0}
{"isomer": "CO[C@H]1CO[C@@H](Cc2ccccc2)C1", "enthalpy_above_the_lowest_of_these_kj_per_mol": 0.9}

C10H19NO (±0.9 kJ/mol)

{"isomer": "CC(=O)[C@@H]1CC[C@@H](N(C)C)CC1", "enthalpy_above_the_lowest_of_these_kj_per_mol": 0.0}
{"isomer": "CC(=O)[C@@H]1CC[C@H](N(C)C)CC1", "enthalpy_above_the_lowest_of_these_kj_per_mol": 19.3}

C7H8N2O2 (±2 kJ/mol)

{"isomer": "CC(=O)Nc1cccc(O)n1", "enthalpy_above_the_lowest_of_these_kj_per_mol": 0.0}
{"isomer": "CC(=O)Oc1cccc(N)n1", "enthalpy_above_the_lowest_of_these_kj_per_mol": 33.2}
{"isomer": "NC(=O)c1cccc(CO)n1", "enthalpy_above_the_lowest_of_these_kj_per_mol": 38.1}
{"isomer": "NCc1cccc(C(=O)O)n1", "enthalpy_above_the_lowest_of_these_kj_per_mol": 39.0}
{"isomer": "COc1cccc(C(N)=O)n1", "enthalpy_above_the_lowest_of_these_kj_per_mol": 43.1}
{"isomer": "COC(=O)c1cccc(N)n1", "enthalpy_above_the_lowest_of_these_kj_per_mol": 56.2}
{"isomer": "CC(=O)c1c[nH]c(C(C)=O)n1", "enthalpy_above_the_lowest_of_these_kj_per_mol": 57.5}
{"isomer": "COc1ccc(C(N)=O)nc1", "enthalpy_above_the_lowest_of_these_kj_per_mol": 74.7}
{"isomer": "O=C(O)c1c[nH]c(C2CC2)n1", "enthalpy_above_the_lowest_of_these_kj_per_mol": 96.3}
{"isomer": "C=Cc1c[nH]c(OC(C)=O)n1", "enthalpy_above_the_lowest_of_these_kj_per_mol": 111.5}
{"isomer": "C=Cc1nc(OC(C)=O)c[nH]1", "enthalpy_above_the_lowest_of_these_kj_per_mol": 115.8}
{"isomer": "CCc1cccc([N+](=O)[O-])n1", "enthalpy_above_the_lowest_of_these_kj_per_mol": 350.2}

C10H10F4OS (±1.1 kJ/mol)

{"isomer": "C[S@](=O)C[C@H](F)c1ccc(C(F)(F)F)cc1", "enthalpy_above_the_lowest_of_these_kj_per_mol": 0.0}
{"isomer": "C[S@](=O)C[C@@H](F)c1ccc(C(F)(F)F)cc1", "enthalpy_above_the_lowest_of_these_kj_per_mol": 0.6}

C7H6N2O (±1.9 kJ/mol)

{"isomer": "[N-]=[N+]=Cc1ccc(O)cc1", "enthalpy_above_the_lowest_of_these_kj_per_mol": 0.0}
{"isomer": "N#Cc1ccc([C@H]2CO2)[nH]1", "enthalpy_above_the_lowest_of_these_kj_per_mol": 3.7}
{"isomer": "C#Cc1nccc(CO)n1", "enthalpy_above_the_lowest_of_these_kj_per_mol": 49.5}